**Calculated geometry (gas phase, Å, at the energy minimum)**

**CN[C@H]1CCCC[C@@H]2C[C@H](OC(F)(F)F)CC[C@H]21, C13H22F3NO**

40
C13H22F3NO
C 0.222 2.107 3.637
N -0.438 1.607 2.440
C 0.414 0.708 1.661
C 0.487 -0.677 2.315
C 1.877 -1.300 2.186
C 2.285 -1.737 0.780
C 2.065 -0.717 -0.339
C 0.579 -0.462 -0.614
C 0.289 -0.235 -2.097
C -1.206 -0.208 -2.336
O -1.426 0.116 -3.735
C -2.241 -0.704 -4.393
F -3.460 -0.787 -3.838
F -1.775 -1.962 -4.454
F -2.382 -0.261 -5.631
C -1.911 0.819 -1.475
C -1.560 0.636 0.000
C -0.043 0.685 0.196
H 1.199 2.565 3.433
H 0.378 1.296 4.345
H -0.416 2.845 4.119
H -0.682 2.400 1.860
H 1.443 1.104 1.659
H -0.281 -1.336 1.903
H 0.252 -0.571 3.374
H 2.604 -0.572 2.559
H 1.947 -2.168 2.845
H 1.726 -2.639 0.513
H 3.338 -2.027 0.801
H 2.523 -1.114 -1.247
H 2.583 0.221 -0.121
H 0.048 -1.380 -0.331
H 0.733 -1.029 -2.701
H 0.722 0.712 -2.429
H -1.617 -1.201 -2.142
H -1.592 1.811 -1.806
H -2.987 0.752 -1.634
H -1.943 -0.323 0.364
H -2.062 1.403 0.586
H 0.309 1.625 -0.251

Rotational constants (GHz): 0.846, 0.190, 0.167

**O=C([C@H]1CC[C@H]2CCO[C@H]2CC1)[C@@H]1CCCCN1, C15H25NO2**

43
C15H25NO2
O -0.740 0.632 -2.058
C -0.953 0.091 -0.993
C 0.022 -0.908 -0.394
C 1.094 -1.308 -1.406
C 2.288 -0.356 -1.488
C 3.430 -0.745 -0.552
C 4.607 0.228 -0.654
C 4.218 1.336 0.327
O 3.283 0.758 1.240
C 3.129 -0.630 0.942
C 1.779 -1.078 1.477
C 0.585 -0.314 0.911
C -2.188 0.471 -0.186
C -2.895 -0.696 0.501
C -4.100 -0.174 1.281
C -5.014 0.669 0.399
C -4.215 1.760 -0.299
N -3.136 1.141 -1.050
H -0.553 -1.801 -0.132
H 0.620 -1.387 -2.384
H 1.461 -2.306 -1.152
H 2.684 -0.367 -2.506
H 1.970 0.672 -1.303
H 3.740 -1.765 -0.790
H 4.757 0.604 -1.665
H 5.527 -0.259 -0.331
H 3.728 2.171 -0.175
H 5.075 1.720 0.881
H 3.903 -1.196 1.479
H 1.670 -2.153 1.314
H 1.812 -0.928 2.558
H 0.888 0.722 0.751
H -0.209 -0.288 1.657
H -1.815 1.143 0.613
H -3.219 -1.402 -0.266
H -2.217 -1.217 1.178
H -3.738 0.441 2.111
H -4.652 -1.006 1.721
H -5.474 0.037 -0.364
H -5.814 1.111 0.995
H -4.848 2.312 -0.992
H -3.842 2.472 0.455
H -2.650 1.791 -1.652

Rotational constants (GHz): 1.009, 0.197, 0.189

**O=C([C@H]1CC[C@H]2CCO[C@@H]2CC1)[C@H]1CCCCN1, C15H25NO2**

43
C15H25NO2
O 0.471 2.235 1.576
C 0.104 1.129 1.240
C 0.262 0.619 -0.177
C -1.116 0.816 -0.848
C -1.153 0.643 -2.371
C -0.182 -0.383 -2.935
C -0.516 -0.847 -4.353
C 0.848 -1.258 -4.928
O 1.840 -0.769 -4.023
C 1.220 0.171 -3.159
C 2.084 0.377 -1.939
C 1.438 1.285 -0.894
C -0.524 0.190 2.252
C 0.612 -0.624 2.899
C 0.068 -1.490 4.029
C -0.690 -0.629 5.033
C -1.782 0.165 4.324
N -1.309 0.960 3.198
H 0.455 -0.457 -0.114
H -1.816 0.114 -0.390
H -1.480 1.816 -0.602
H -0.944 1.600 -2.857
H -2.174 0.381 -2.656
H -0.109 -1.256 -2.278
H -1.242 -1.658 -4.373
H -0.933 -0.010 -4.916
H 0.967 -2.338 -4.994
H 1.012 -0.831 -5.919
H 1.111 1.136 -3.683
H 3.037 0.798 -2.260
H 2.300 -0.601 -1.499
H 1.119 2.227 -1.346
H 2.187 1.554 -0.149
H -1.195 -0.506 1.735
H 1.115 -1.236 2.147
H 1.347 0.081 3.297
H 0.883 -2.026 4.516
H -0.609 -2.244 3.615
H 0.005 0.063 5.516
H -1.130 -1.249 5.817
H -2.537 -0.530 3.944
H -2.289 0.834 5.019
H -0.753 1.748 3.508

Rotational constants (GHz): 0.988, 0.176, 0.176

**CC[C@H]1CC[C@H]1c1ccncc1, C11H15N**

27
C11H15N
C -1.976 -0.118 2.468
C -1.160 0.062 1.194
C 0.198 -0.611 1.291
C 0.128 -2.153 1.164
C 0.449 -2.015 -0.339
C 1.019 -0.615 -0.038
C 0.853 0.509 -1.011
C 0.425 0.311 -2.319
C 0.297 1.405 -3.169
N 0.557 2.663 -2.810
C 0.968 2.849 -1.551
C 1.132 1.823 -0.633
H -2.952 0.358 2.383
H -1.460 0.324 3.321
H -2.138 -1.173 2.689
H -1.710 -0.340 0.339
H -1.024 1.127 0.995
H 0.732 -0.232 2.164
H -0.814 -2.628 1.434
H 0.938 -2.640 1.705
H -0.463 -1.955 -0.931
H 1.115 -2.746 -0.791
H 2.077 -0.706 0.217
H 0.196 -0.680 -2.683
H -0.031 1.262 -4.191
H 1.177 3.872 -1.267
H 1.470 2.046 0.371

Rotational constants (GHz): 1.727, 0.596, 0.514

**CC[C@H]1CC[C@@H]1c1ccncc1, C11H15N**

27
C11H15N
C 1.364 -1.828 1.325
C 1.902 -0.407 1.433
C 0.872 0.633 1.054
C 1.286 2.116 0.949
C 0.335 2.248 -0.258
C 0.412 0.710 -0.429
C -0.795 -0.045 -0.883
C -2.015 0.043 -0.212
C -3.102 -0.685 -0.675
N -3.067 -1.482 -1.747
C -1.900 -1.561 -2.389
C -0.756 -0.874 -2.001
H 0.512 -1.972 1.989
H 1.028 -2.043 0.310
H 2.124 -2.561 1.589
H 2.775 -0.289 0.784
H 2.246 -0.216 2.453
H -0.010 0.542 1.694
H 1.114 2.757 1.810
H 2.328 2.202 0.641
H -0.664 2.549 0.054
H 0.645 2.859 -1.102
H 1.261 0.458 -1.070
H -2.125 0.666 0.665
H -4.052 -0.628 -0.159
H -1.878 -2.206 -3.258
H 0.160 -0.987 -2.566

Rotational constants (GHz): 1.595, 0.617, 0.533

**CC(=O)O[C@H](F)CCl, C4H6ClFO2**

14
C4H6ClFO2
C -0.681 -2.366 -0.027
C 0.294 -1.268 -0.304
O 1.308 -1.353 -0.933
O -0.137 -0.101 0.272
C 0.697 1.005 0.106
F 1.610 1.016 1.130
C -0.134 2.256 0.229
Cl -1.216 2.410 -1.167
H -1.667 -2.077 -0.385
H -0.751 -2.524 1.047
H -0.350 -3.273 -0.519
H 1.243 0.937 -0.831
H 0.519 3.122 0.249
H -0.736 2.216 1.132

Rotational constants (GHz): 2.433, 1.052, 0.845